## Reaction enthalpies from bond strengths (computed, isolated molecules, 298.15 K, bond dissociation enthalpies in kJ/mol, machine-learned potential, ±2 kJ/mol)

CC(=O)OCCC#N + methane (C) -> CCCOC(C)=O + hydrogen cyanide (C#N)
Broken: C-C in CC(=O)OCCC#N 505.9, C-H in methane (C) 438.0
Formed: C-C in CCCOC(C)=O 379.8, C-H in hydrogen cyanide (C#N) 528.3
ΔH = 943.9 - 908.1 = 35.8 kJ/mol

ON=Cn1cnnn1 + hydrogen ([H][H]) -> C=NO + c1nnn[nH]1
Broken: C-N in ON=Cn1cnnn1 437.1, H-H in hydrogen ([H][H]) 435.4
Formed: C-H in C=NO 440.4, N-H in c1nnn[nH]1 466.9
ΔH = 872.5 - 907.3 = -34.8 kJ/mol